# Conformers, computed (isolated molecules, atoms numbered as in the SMILES, hydrogens last, from a machine-learned potential, ±0.004 eV)

## Cc1cccn1[P@@](CC(N)=O)CC(F)(F)F

conformer  shape                                                                                          energy above the lowest (eV)
1          C5-N6-P7-C8 -53°; N6-P7-C8-C9 -70°; P7-C8-C9-N10 86°; C8-C9-N10-H25 -172°; N6-P7-C12-C13 169°  0.000
2          C5-N6-P7-C8 -65°; N6-P7-C8-C9 47°; P7-C8-C9-N10 -107°; C8-C9-N10-H25 169°; N6-P7-C12-C13 82°   0.010
3          C5-N6-P7-C8 -44°; N6-P7-C8-C9 -179°; P7-C8-C9-N10 103°; C8-C9-N10-H25 -5°; N6-P7-C12-C13 88°   0.027
4          C5-N6-P7-C8 142°; N6-P7-C8-C9 -56°; P7-C8-C9-N10 -57°; C8-C9-N10-H25 12°; N6-P7-C12-C13 165°   0.108

## Cc1cccnc1NS(=O)(=O)c1ncno1

conformer  shape                                                    energy above the lowest (eV)
1          N6-C7-N8-S9 94°; C7-N8-S9-O10 -172°; N8-S9-C12-N13 -79°  0.000
2          N6-C7-N8-S9 -6°; C7-N8-S9-O10 -57°; N8-S9-C12-N13 45°    0.002
3          N6-C7-N8-S9 97°; C7-N8-S9-O10 -169°; N8-S9-C12-N13 98°   0.010

## Cc1cccnc1Oc1cnnc(C(C)(C)C)n1

conformer  shape                                                      energy above the lowest (eV)
1          N6-C7-O8-C9 97°; C7-O8-C9-C10 -177°; N12-C13-C14-C15 -4°   0.000
2          N6-C7-O8-C9 92°; C7-O8-C9-C10 -175°; N12-C13-C14-C15 119°  0.000
3          N6-C7-O8-C9 23°; C7-O8-C9-C10 43°; N12-C13-C14-C15 1°      0.058
4          N6-C7-O8-C9 22°; C7-O8-C9-C10 45°; N12-C13-C14-C15 68°     0.085

## Cc1cccnc1P(C)C

conformer  shape             energy above the lowest (eV)
1          N6-C7-P8-C9 -50°  0.000
2          N6-C7-P8-C9 104°  0.242

## Cc1cccnc1S(N)(=O)=O

conformer  shape                               energy above the lowest (eV)
1          N6-C7-S8-N9 -6°; C7-S8-N9-H18 60°   0.000
2          N6-C7-S8-N9 39°; C7-S8-N9-H18 -85°  0.132

## Cc1ccn(B(O)OCO)c1C(C)(C)C

conformer  shape                                                                                                                         energy above the lowest (eV)
1          C4-N5-B6-O7 109°; N5-B6-O7-H21 -179°; N5-B6-O8-C9 -15°; B6-O8-C9-O10 91°; O8-C9-O10-H24 -82°                                  0.000
2          C4-N5-B6-O7 -35°; N5-B6-O7-H21 163°; N5-B6-O8-C9 166°; B6-O8-C9-O10 60°; O8-C9-O10-H24 171°; hydrogen bond O7-H···O10 1.97 Å  0.075
3          C4-N5-B6-O7 12°; N5-B6-O7-H21 167°; N5-B6-O8-C9 165°; B6-O8-C9-O10 61°; O8-C9-O10-H24 163°; hydrogen bond O7-H···O10 1.98 Å   0.106
4          C4-N5-B6-O7 -31°; N5-B6-O7-H21 171°; N5-B6-O8-C9 172°; B6-O8-C9-O10 178°; O8-C9-O10-H24 61°                                   0.147
5          C4-N5-B6-O7 37°; N5-B6-O7-H21 -171°; N5-B6-O8-C9 -176°; B6-O8-C9-O10 176°; O8-C9-O10-H24 62°                                  0.148